Geometry (computed, isolated molecules, Å, at the energy minimum)

25
C8H14O3
H -0.70 -0.77 2.44
H -2.68 -0.27 1.04
C 1.21 -0.16 0.50
C 0.48 -0.96 -3.19
C 0.59 0.69 1.60
H 0.17 0.72 -1.18
O 1.64 -2.11 -1.46
C -1.70 0.11 0.75
C -1.08 -0.79 -0.31
H 0.97 -0.05 -3.55
H 1.24 0.69 2.48
H 0.86 3.43 2.24
H 0.78 -1.80 -3.81
H -1.86 1.11 0.33
O 0.07 2.89 2.09
H 1.39 -1.16 0.90
C 0.89 -1.20 -1.76
C 0.30 -0.27 -0.72
H -1.74 -0.86 -1.18
H -0.59 -0.79 -3.26
H -1.22 0.89 2.72
C -0.80 0.21 1.97
H -0.97 -1.80 0.08
H 2.18 0.25 0.22
O 0.57 2.01 1.05

Structure: CC(=O)[C@H]1CCC[C@H](OO)C1

24
C8H14OS
H -0.77 -1.92 2.00
H 0.98 1.99 -0.50
C 0.12 0.02 2.22
H -0.96 -1.48 -2.77
H -1.46 2.44 2.57
H 1.11 -0.40 2.42
C 0.33 1.32 1.45
H -1.72 -0.61 1.32
H -0.96 0.45 -0.90
H -0.88 0.12 -3.49
C 0.89 1.05 0.06
C -0.27 -0.73 -3.16
H 0.90 -1.70 0.19
C -0.10 -1.26 0.07
O 1.86 -0.14 -2.27
H 1.89 0.65 0.16
S -1.22 2.28 1.27
H 1.02 1.96 1.99
H -0.34 0.23 3.19
H -0.71 -1.97 -0.48
H 0.29 -1.12 -3.99
C -0.71 -0.99 1.44
C 0.66 -0.26 -2.07
C 0.05 0.05 -0.72

Structure: CC(=O)[C@H]1CCC[C@H](S)C1

26
C9H14N2O
H 0.82 3.00 1.86
C 2.59 1.13 1.10
C -1.72 -3.17 -1.51
H 1.38 0.72 2.72
H -0.58 3.18 -0.19
C 0.36 2.12 1.43
H -1.52 0.88 -0.23
C 0.63 -0.36 1.01
H 1.30 -1.22 1.14
C 0.08 2.33 -0.06
H 0.32 -1.73 -1.86
H 1.30 0.05 -0.97
O -2.06 -1.51 0.17
H -0.58 1.94 1.96
H -0.30 -0.58 1.52
C -1.36 -1.93 -0.73
N 3.63 1.31 0.62
C 1.25 0.89 1.65
C 0.35 -0.14 -0.47
H -1.53 -4.04 -0.88
H 1.01 2.57 -0.57
H -2.78 -3.14 -1.74
N -0.19 -1.34 -1.10
C -0.55 1.08 -0.68
H -0.70 1.23 -1.75
H -1.15 -3.28 -2.44

Structure: CC(=O)N[C@H]1CCC[C@H](C#N)C1

26
C9H14N2O
C 0.41 1.66 -0.99
N 1.41 0.70 2.55
C -0.30 0.44 -1.57
H 0.11 0.23 -2.56
H -0.43 -0.36 1.38
H 1.48 -1.90 0.26
H -1.37 0.62 -1.69
C 1.76 0.47 1.48
H 2.41 2.25 -0.40
C 1.90 1.39 -0.81
H 1.83 -1.35 -1.37
H -0.52 -1.66 -1.23
O -2.80 -1.34 -0.43
H 3.20 -0.07 0.11
C -2.86 -0.84 1.91
H -2.20 -0.44 2.68
C 1.37 -1.06 -0.43
H -3.73 -0.19 1.80
H 0.27 2.52 -1.63
N -0.86 -0.71 0.54
C -0.11 -0.80 -0.70
H -0.03 1.91 -0.02
C -2.19 -0.98 0.57
H 2.35 1.17 -1.78
C 2.14 0.17 0.09
H -3.22 -1.82 2.22

Structure: CC(=O)N[C@H]1CCC[C@@H](C#N)C1

30
C10H17NO2
H -1.36 -1.62 -0.58
H -2.73 -1.54 -2.32
C 1.95 -0.86 0.74
H -2.81 0.11 -2.96
H 0.96 0.01 -0.97
H 0.01 -1.18 2.70
C -0.94 -0.28 1.03
H -1.03 -2.28 1.82
H -0.41 1.65 0.27
H 2.33 -0.52 1.71
O 3.45 1.38 0.17
H 1.39 -2.81 1.49
H -4.15 -0.51 -2.02
O -2.79 1.17 -0.46
C -3.07 -0.52 -2.12
H 1.07 2.41 -1.71
C 0.09 0.83 0.80
C 0.94 -1.98 0.94
C -0.29 -1.49 1.70
H -1.74 0.12 1.65
C 1.31 0.32 0.02
C 1.79 2.67 -0.93
C 2.30 1.45 -0.21
H 1.27 3.31 -0.22
H 2.81 -1.21 0.17
H 0.41 1.21 1.77
N -1.55 -0.70 -0.23
H 2.62 3.22 -1.35
C -2.47 0.07 -0.87
H 0.65 -2.39 -0.03

Structure: CC(=O)N[C@H]1CCC[C@H](C(C)=O)C1

29
C9H16N2O2
H -0.20 -2.09 1.57
H -0.11 2.26 0.02
C 1.82 0.50 -0.63
C -0.34 -0.45 0.19
H -2.09 -1.61 -0.24
H 0.46 -0.71 -1.78
H -4.25 -0.99 -0.50
C 2.56 -0.70 -0.03
C 0.41 0.09 -1.03
H 0.87 3.30 0.98
H 2.30 -2.22 1.47
O 2.90 1.95 0.94
H -4.19 0.35 -1.65
O -2.18 1.53 -0.15
H -0.33 0.31 0.97
C 0.34 -1.69 0.72
H 2.36 0.82 -1.53
H 3.54 -0.38 0.32
H 2.71 -1.44 -0.82
H 0.35 -2.46 -0.06
C 1.78 -1.33 1.12
C -4.01 0.06 -0.62
N -1.75 -0.67 -0.12
H -0.14 0.91 -1.48
C -2.58 0.38 -0.27
H 1.74 -0.63 1.96
N 0.81 2.54 0.33
C 1.89 1.71 0.31
H -4.66 0.66 0.01

Structure: CC(=O)N[C@H]1CCC[C@H](C(N)=O)C1